Tautomers (calculated, gas phase, 298.15 K, from a machine-learned potential, ±1.6 kJ/mol)

tautomer A           tautomer B          ΔH (A to B) (kJ/mol)  ΔG (A to B) (kJ/mol)
C=C(O)CC(C)C(C)C     CC(=O)CC(C)C(C)C    -48                   -51
CC(O)=CC(C)C(C)C     CC(=O)CC(C)C(C)C    -44                   -45
CC#CC(N)=CCN         CC#CC(=N)CCN        -8                    -8
O=c1[nH]c(C(F)F)no1  Oc1nc(C(F)F)no1     32                    33
O=c1nc(C(F)F)[nH]o1  Oc1nc(C(F)F)no1     -25                   -25
C=C(O)n1cncn1        CC(=O)n1cncn1       -75                   -77
[N-]=[N+]=NC=C(O)O   [N-]=[N+]=NCC(=O)O  -88                   -85
O=C(O)C(O)=CCl       O=C(O)C(=O)CCl      -6                    -8